Electron affinities of radicals, computed (isolated molecules, 298.15 K, machine-learned potential, ±0.5 kcal/mol):

radical: anion; electron affinity (kcal/mol)
COC(=O)C(=O)[CH]CO: COC(=O)C(=O)[CH-]CO; 60.0
COC(=O)C(=O)CC[O]: COC(=O)C(=O)CC[O-]; 59.7